## Bond lengths and angles of CC[C@@]1(OCOc2cc(Cl)oc2[C@H](O)S(C)(=O)=O)CCN1 (computed, gas phase, atoms numbered as in the SMILES, hydrogens last)

bond: length (Å)
C1-C2: 1.522
C2-C3: 1.516
C3-O4: 1.423
O4-C5: 1.384
C5-O6: 1.425
O6-C7: 1.352
C7:C8: 1.433
C8:C9: 1.357
C9-Cl10: 1.692
C9:O11: 1.345
O11:C12: 1.375
C12-C13: 1.476
C13-O14: 1.395
C13-S15: 1.836
S15-C16: 1.766
S15=O17: 1.439
S15=O18: 1.432
C3-C19: 1.546
C19-C20: 1.539
C20-N21: 1.482
N21-C3: 1.463
C12:C7: 1.360

angle: value (degrees)
C1-C2-C3: 113.5
C2-C3-O4: 105.1
C2-C3-C19: 114.2
C2-C3-N21: 115.0
O4-C3-C19: 119.8
O4-C3-N21: 113.5
C19-C3-N21: 89.1
C3-O4-C5: 116.7
O4-C5-O6: 112.6
C5-O6-C7: 115.3
O6-C7-C8: 129.4
O6-C7-C12: 123.2
C8-C7-C12: 107.4
C7-C8-C9: 104.4